Bonds broken and formed, computed (gas phase, 298.15 K, bond dissociation enthalpies in kJ/mol, ±3 kJ/mol):

CC(=O)ON1CCC([N+](=O)[O-])CC1=O + methane (C) -> CON1CCC([N+](=O)[O-])CC1=O + acetaldehyde (CC=O); broken O-C in CC(=O)ON1CCC([N+](=O)[O-])CC1=O 305.3, C-H in methane (C) 438.0; formed O-C in CON1CCC([N+](=O)[O-])CC1=O 250.6, C-H in acetaldehyde (CC=O) 372.9; ΔH 743.3 - 623.5 = 119.8 kJ/mol

NCc1cccc(N)c1SCC(N)=O + chloromethane (CCl) -> methane (C) + NCc1cccc(N)c1SC(Cl)C(N)=O; broken H-C in NCc1cccc(N)c1SCC(N)=O 379.6, C-Cl in chloromethane (CCl) 349.7; formed H-C in methane (C) 438.0, C-Cl in NCc1cccc(N)c1SC(Cl)C(N)=O 302.4; ΔH 729.3 - 740.4 = -11.1 kJ/mol